Bond dissociation enthalpies, computed (gas phase, 298.15 K, some bonds left out, machine-learned potential, ±0.5 kcal/mol)

**CC(=O)N=CS(C)(=O)=O**

bond: radicals formed; bond dissociation enthalpy (kcal/mol)
- C-C: methyl radical, [CH3] + CS(=O)(=O)C=N[C]=O; 68.2
- C-N: acetyl radical, C[C]=O + CS(=O)(=O)C=[N]; 74.8
- C-S: [CH]=NC(C)=O + C[S](=O)=O; 65.5
- C-S: CC(=O)N=C[S](=O)=O + methyl radical, [CH3]; 71.3
- C-H: [CH2]C(=O)N=CS(C)(=O)=O + hydrogen atom, [H]; 97.6
- C-H: CC(=O)N=[C]S(C)(=O)=O + hydrogen atom, [H]; 98.1
- C-H: [CH2]S(=O)(=O)C=NC(C)=O + hydrogen atom, [H]; 104.1

**COC(=O)CCCCS**

- C-O: methyl radical, [CH3] + [O]C(=O)CCCCS; 87.5
- C-O: methoxy radical, C[O] + O=[C]CCCCS; 100.3
- C-C: CO[C]=O + [CH2]CCCS; 93.9
- C-C: [CH2]C(=O)OC + [CH2]CCS; 85.9
- C-C: [CH2]CC(=O)OC + [CH2]CS; 88.5
- C-C: [CH2]CCC(=O)OC + [CH2]S; 83.5
- C-S: [CH2]CCCC(=O)OC + sulfanyl radical, [SH]; 74.6
- C-H: [CH2]OC(=O)CCCCS + hydrogen atom, [H]; 99.6
- C-H: COC(=O)[CH]CCCS + hydrogen atom, [H]; 94.0
- C-H: COC(=O)C[CH]CCS + hydrogen atom, [H]; 99.2
- C-H: COC(=O)CC[CH]CS + hydrogen atom, [H]; 98.1
- C-H: COC(=O)CCC[CH]S + hydrogen atom, [H]; 93.7
- S-H: COC(=O)CCCC[S] + hydrogen atom, [H]; 86.5

**fluoromethylacetylene, C#CCF**

- C-C: [C]#C + [CH2]F; 122.9
- C-F: C#C[CH2] + fluorine atom, [F]; 97.5
- C-H: [C]#CCF + hydrogen atom, [H]; 133.8
- C-H: C#C[CH]F + hydrogen atom, [H]; 89.1

**CCCCCC(C)=O**

- C-C: methyl radical, [CH3] + [CH2]CCCC(C)=O; 89.3
- C-C: ethyl radical, [CH2]C + [CH2]CCC(C)=O; 88.6
- C-C: [CH2]CC + [CH2]CC(C)=O; 89.0
- C-C: [CH2]CCC + [CH2]C(C)=O; 83.9
- C-C: [CH2]CCCC + acetyl radical, C[C]=O; 83.8
- C-C: CCCCC[C]=O + methyl radical, [CH3]; 84.4
- C-H: [CH2]CCCCC(C)=O + hydrogen atom, [H]; 101.4
- C-H: C[CH]CCCC(C)=O + hydrogen atom, [H]; 99.0
- C-H: CC[CH]CCC(C)=O + hydrogen atom, [H]; 99.0
- C-H: CCC[CH]CC(C)=O + hydrogen atom, [H]; 99.2
- C-H: CCCC[CH]C(C)=O + hydrogen atom, [H]; 91.8
- C-H: [CH2]C(=O)CCCCC + hydrogen atom, [H]; 96.5

**C#CCN=CCCC**

- C-C: [C]#C + [CH2]N=CCCC; 111.2
- C-N: C#C[CH2] + CCCC=[N]; 61.4
- C-C: [CH]=NCC#C + [CH2]CC; 90.9
- C-C: C#CCN=C[CH2] + ethyl radical, [CH2]C; 78.3
- C-C: C#CCN=CC[CH2] + methyl radical, [CH3]; 89.7
- C-H: [C]#CCN=CCCC + hydrogen atom, [H]; 133.3
- C-H: C#C[CH]N=CCCC + hydrogen atom, [H]; 80.1
- C-H: C#CCN=[C]CCC + hydrogen atom, [H]; 97.0
- C-H: C#CCN=C[CH]CC + hydrogen atom, [H]; 87.9
- C-H: C#CCN=CC[CH]C + hydrogen atom, [H]; 98.8
- C-H: C#CCN=CCC[CH2] + hydrogen atom, [H]; 101.3

**CC(C)(C)CCON=O**

- C-C: methyl radical, [CH3] + C[C](C)CCON=O; 86.4
- C-C: tert-butyl radical, C[C](C)C + [CH2]CON=O; 86.7
- C-C: [CH2]C(C)(C)C + [CH2]ON=O; 87.4
- C-O: [CH2]CC(C)(C)C + [O]N=O; 59.4
- N-O: CC(C)(C)CC[O] + [N]=O; 41.6
- C-H: [CH2]C(C)(C)CCON=O + hydrogen atom, [H]; 101.8
- C-H: CC(C)(C)[CH]CON=O + hydrogen atom, [H]; 99.4

**NCCC(=O)CBr**

- C-N: amino radical, [NH2] + [CH2]CC(=O)CBr; 87.0
- C-C: [CH2]N + [CH2]C(=O)CBr; 77.8
- C-C: [CH2]CN + O=[C]CBr; 85.0
- C-C: NCC[C]=O + [CH2]Br; 81.6
- C-Br: [CH2]C(=O)CCN + bromine atom, [Br]; 62.6
- N-H: [NH]CCC(=O)CBr + hydrogen atom, [H]; 100.6
- C-H: N[CH]CC(=O)CBr + hydrogen atom, [H]; 91.4
- C-H: NC[CH]C(=O)CBr + hydrogen atom, [H]; 93.1
- C-H: NCCC(=O)[CH]Br + hydrogen atom, [H]; 93.0

**CC(=O)OCBr**

- C-C: methyl radical, [CH3] + O=[C]OCBr; 93.8
- C-O: acetyl radical, C[C]=O + [O]CBr; 94.5
- C-O: CC([O])=O + [CH2]Br; 84.4
- C-Br: [CH2]OC(C)=O + bromine atom, [Br]; 66.2
- C-H: [CH2]C(=O)OCBr + hydrogen atom, [H]; 96.6
- C-H: CC(=O)O[CH]Br + hydrogen atom, [H]; 97.6